Calculated heats of reaction (isolated molecules, 298.15 K, machine-learned potential, ±3 kJ/mol)

| reaction | type | heat of reaction (kJ/mol) | Gibbs energy of reaction (kJ/mol) | log10 K |
| --- | --- | --- | --- | --- |
| O=C1CC(c2ccncc2)N1 + ClCl (chlorine) ⇌ O=C1CC(Cl)(c2ccncc2)N1 + Cl (hydrogen chloride) | chlorination of a saturated carbon | -125.2 | -121.3 | 21.3 |
| O=C1CCN1 + ClCl (chlorine) ⇌ O=C1CC(Cl)N1 + Cl (hydrogen chloride) | chlorination of a saturated carbon | -130.5 | -127.9 | 22.4 |
| O=C1NC(B(O)O)C1C1CC1 + [H][H] (hydrogen) ⇌ CCCC1C(=O)NC1B(O)O | opening of the three-membered ring with hydrogen | -148.8 | -117.9 | 20.7 |
| O=C1NC(Br)C1CO + Cl (hydrogen chloride) ⇌ O=C1NC(Cl)C1CO + Br (hydrogen bromide) | exchange of bromine for chlorine | 5.8 | 6.0 | -1.1 |
| O=C1NC(C(F)F)C1[N+](=O)[O-] + ClCl (chlorine) ⇌ O=C1NC(C(F)F)C1(Cl)[N+](=O)[O-] + Cl (hydrogen chloride) | chlorination of a saturated carbon | -96.1 | -91.7 | 16.1 |
| O=C1NC(C2CC2)C1C(F)(F)F + ClCl (chlorine) ⇌ O=C1NC(Cl)(C2CC2)C1C(F)(F)F + Cl (hydrogen chloride) | chlorination of a saturated carbon | -121.6 | -115.8 | 20.3 |
| O=C1NC(C2CCC2)C1c1ccc(Cl)cc1 + [H][H] (hydrogen) ⇌ CCC(C)C1NC(=O)C1c1ccc(Cl)cc1 | opening of the four-membered ring with hydrogen | -147.5 | -117.4 | 20.6 |
| O=C1NC(C2CO2)C1F + O (water) ⇌ O=C1NC(C(O)CO)C1F | opening of the epoxide with water | -96.9 | -52.1 | 9.1 |
| O=C1NC(CCl)C1C(F)F + C (methane) ⇌ CC1NC(=O)C1C(F)F + CCl (chloromethane) | exchange of groups with methane | 14.3 | 9.0 | -1.6 |
| O=C1NC(CCl)C1S + O (water) ⇌ O=C1NC(CO)C1S + Cl (hydrogen chloride) | exchange of chlorine for hydroxyl | 21.7 | 25.2 | -4.4 |
| O=C1NC(CO)C1F + ClCl (chlorine) ⇌ O=C1NC(CO)C1(F)Cl + Cl (hydrogen chloride) | chlorination of a saturated carbon | -121.2 | -120.2 | 21.1 |
| O=C1NC(F)C1C(F)(F)F + C (methane) ⇌ CC1C(=O)NC1F + FC(F)F (fluoroform) | exchange of groups with methane | 14.9 | 7.4 | -1.3 |